Bond dissociation enthalpy by substituent (calculated, gas phase, 298.15 K, from a machine-learned potential, ±0.5 kcal/mol)

{"substituent": "hydroxymethyl", "molecule": "OCCCCBr", "product": "OCCC[CH]Br + [H]", "bond_dissociation_enthalpy_kcal_per_mol": 98.7}
{"substituent": "aminomethyl", "molecule": "NCCCCBr", "product": "NCCC[CH]Br + [H]", "bond_dissociation_enthalpy_kcal_per_mol": 98.7}
{"substituent": "2-hydroxyethyl", "molecule": "OCCCCCBr", "product": "OCCCC[CH]Br + [H]", "bond_dissociation_enthalpy_kcal_per_mol": 98.8}
{"substituent": "dimethylphosphino", "molecule": "CP(C)CCCBr", "product": "CP(C)CC[CH]Br + [H]", "bond_dissociation_enthalpy_kcal_per_mol": 98.8}
{"substituent": "amino", "molecule": "NCCCBr", "product": "NCC[CH]Br + [H]", "bond_dissociation_enthalpy_kcal_per_mol": 98.8}
{"substituent": "formyl", "molecule": "O=CCCCBr", "product": "O=CCC[CH]Br + [H]", "bond_dissociation_enthalpy_kcal_per_mol": 99.1}
{"substituent": "trifluoromethyl", "molecule": "FC(F)(F)CCCBr", "product": "FC(F)(F)CC[CH]Br + [H]", "bond_dissociation_enthalpy_kcal_per_mol": 99.1}
{"substituent": "methylthio", "molecule": "CSCCCBr", "product": "CSCC[CH]Br + [H]", "bond_dissociation_enthalpy_kcal_per_mol": 99.1}
{"substituent": "phenyl", "molecule": "BrCCCc1ccccc1", "product": "Br[CH]CCc1ccccc1 + [H]", "bond_dissociation_enthalpy_kcal_per_mol": 99.2}
{"substituent": "4-aminophenyl", "molecule": "Nc1ccc(CCCBr)cc1", "product": "Nc1ccc(CC[CH]Br)cc1 + [H]", "bond_dissociation_enthalpy_kcal_per_mol": 99.2}
{"substituent": "isopropenyl", "molecule": "C=C(C)CCCBr", "product": "C=C(C)CC[CH]Br + [H]", "bond_dissociation_enthalpy_kcal_per_mol": 99.2}
{"substituent": "acetoxy", "molecule": "CC(=O)OCCCBr", "product": "CC(=O)OCC[CH]Br + [H]", "bond_dissociation_enthalpy_kcal_per_mol": 99.2}
{"substituent": "dimethylamino", "molecule": "CN(C)CCCBr", "product": "CN(C)CC[CH]Br + [H]", "bond_dissociation_enthalpy_kcal_per_mol": 99.3}
{"substituent": "fluoro", "molecule": "FCCCBr", "product": "FCC[CH]Br + [H]", "bond_dissociation_enthalpy_kcal_per_mol": 99.3}
{"substituent": "ethynyl", "molecule": "C#CCCCBr", "product": "C#CCC[CH]Br + [H]", "bond_dissociation_enthalpy_kcal_per_mol": 99.4}
{"substituent": "methylsulfonyl", "molecule": "CS(=O)(=O)CCCBr", "product": "CS(=O)(=O)CC[CH]Br + [H]", "bond_dissociation_enthalpy_kcal_per_mol": 99.4}
{"substituent": "phenoxy", "molecule": "BrCCCOc1ccccc1", "product": "Br[CH]CCOc1ccccc1 + [H]", "bond_dissociation_enthalpy_kcal_per_mol": 99.4}
{"substituent": "trifluoromethoxy", "molecule": "FC(F)(F)OCCCBr", "product": "FC(F)(F)OCC[CH]Br + [H]", "bond_dissociation_enthalpy_kcal_per_mol": 99.4}
{"substituent": "chloro", "molecule": "ClCCCBr", "product": "ClCC[CH]Br + [H]", "bond_dissociation_enthalpy_kcal_per_mol": 99.4}
{"substituent": "hydroxy", "molecule": "OCCCBr", "product": "OCC[CH]Br + [H]", "bond_dissociation_enthalpy_kcal_per_mol": 99.5}

{"substituent": "4-nitrophenyl", "molecule": "O=[N+]([O-])c1ccc(CC(Cl)[N+](=O)[O-])cc1", "product": "[CH2]c1ccc([N+](=O)[O-])cc1 + O=[N+]([O-])[CH]Cl", "bond_dissociation_enthalpy_kcal_per_mol": 73.5}
{"substituent": "methylthio", "molecule": "CSCC(Cl)[N+](=O)[O-]", "product": "[CH2]SC + O=[N+]([O-])[CH]Cl", "bond_dissociation_enthalpy_kcal_per_mol": 78.9}
{"substituent": "chloro", "molecule": "O=[N+]([O-])C(Cl)CCl", "product": "O=[N+]([O-])[CH]Cl + [CH2]Cl", "bond_dissociation_enthalpy_kcal_per_mol": 82.8}
{"substituent": "chloromethyl", "molecule": "O=[N+]([O-])C(Cl)CCCl", "product": "O=[N+]([O-])[CH]Cl + [CH2]CCl", "bond_dissociation_enthalpy_kcal_per_mol": 86.0}
{"substituent": "methyl", "molecule": "CCC(Cl)[N+](=O)[O-]", "product": "[CH2]C + O=[N+]([O-])[CH]Cl", "bond_dissociation_enthalpy_kcal_per_mol": 87.3}
{"substituent": "H", "molecule": "CC(Cl)[N+](=O)[O-]", "product": "[CH3] + O=[N+]([O-])[CH]Cl", "bond_dissociation_enthalpy_kcal_per_mol": 87.5}